## Calculated enthalpies of homolysis of C=CC=C[SiH3] (isolated molecules, 298.15 K, machine-learned potential, ±0.017 eV)

{"bond": "C-C", "radicals_formed": "[CH]=C + [CH]=C[SiH3]", "enthalpy_of_homolysis_ev": 4.917}
{"bond": "C-H", "radicals_formed": "[CH]=CC=C[SiH3] + [H]", "enthalpy_of_homolysis_ev": 4.849}
{"bond": "C-H", "radicals_formed": "C=CC=[C][SiH3] + [H]", "enthalpy_of_homolysis_ev": 4.518}
{"bond": "C-H", "radicals_formed": "C=[C]C=C[SiH3] + [H]", "enthalpy_of_homolysis_ev": 4.367}
{"bond": "C-H", "radicals_formed": "C=C[C]=C[SiH3] + [H]", "enthalpy_of_homolysis_ev": 4.309}
{"bond": "C-Si", "radicals_formed": "[CH]=CC=C + [SiH3]", "enthalpy_of_homolysis_ev": 4.262}
{"bond": "Si-H", "radicals_formed": "C=CC=C[SiH2] + [H]", "enthalpy_of_homolysis_ev": 3.882}